Vibrations (computed, gas phase, harmonic):

**C#C/C=N\C(=O)CC1CC1, C8H9NO**

Harmonic vibrations (cm^-1): 32, 38, 84, 107, 138, 207, 256, 323, 349, 383, 516, 542, 661, 667, 681, 697, 778, 818, 836, 868, 906, 943, 965, 993, 1020, 1053, 1076, 1114, 1134, 1169, 1200, 1231, 1272, 1343, 1405, 1435, 1459, 1477, 1522, 1662, 1785, 2157, 3031, 3072, 3141, 3147, 3151, 3188, 3230, 3243, 3456
Zero-point energy: 94.3 kcal/mol
Entropy at 298.15 K (vibrations below 60 cm^-1 counted as 60): 422.0 J/(mol K)
Rotational constants (GHz): 2.129, 0.905, 0.759

**COCC[C@@H](C=O)C(=O)O, C6H10O4**

Harmonic vibrations (cm^-1): 42, 48, 81, 113, 184, 204, 233, 300, 312, 338, 403, 432, 547, 552, 666, 758, 789, 828, 862, 950, 965, 989, 1067, 1088, 1136, 1171, 1188, 1213, 1227, 1261, 1271, 1299, 1347, 1385, 1421, 1428, 1471, 1480, 1484, 1501, 1514, 1537, 1750, 1828, 3004, 3006, 3009, 3016, 3044, 3064, 3070, 3132, 3148, 3444
Zero-point energy: 102.4 kcal/mol
Entropy at 298.15 K (vibrations below 60 cm^-1 counted as 60): 425.8 J/(mol K)
Rotational constants (GHz): 1.658, 1.076, 0.889

**NCC/C(O)=C/C1CC1, C7H13NO**

Harmonic vibrations (cm^-1): 43, 71, 124, 126, 219, 250, 277, 330, 380, 429, 474, 552, 654, 767, 777, 806, 829, 847, 865, 888, 915, 921, 977, 993, 1024, 1046, 1069, 1086, 1141, 1148, 1163, 1205, 1221, 1243, 1270, 1326, 1335, 1384, 1413, 1422, 1465, 1473, 1476, 1515, 1519, 1655, 1764, 3008, 3018, 3089, 3104, 3140, 3145, 3168, 3196, 3226, 3241, 3505, 3529, 3593
Zero-point energy: 122.7 kcal/mol
Entropy at 298.15 K (vibrations below 60 cm^-1 counted as 60): 406.3 J/(mol K)
Rotational constants (GHz): 4.704, 0.684, 0.652

**NCC/C(O)=C\C1CC1, C7H13NO**

Harmonic vibrations (cm^-1): 42, 79, 130, 148, 208, 257, 283, 327, 391, 430, 474, 564, 627, 758, 779, 802, 832, 834, 864, 872, 920, 942, 976, 1026, 1029, 1052, 1076, 1091, 1136, 1146, 1161, 1206, 1231, 1237, 1295, 1311, 1326, 1388, 1393, 1419, 1469, 1477, 1491, 1511, 1520, 1656, 1745, 3013, 3018, 3086, 3126, 3129, 3138, 3147, 3160, 3225, 3240, 3504, 3525, 3593
Zero-point energy: 122.7 kcal/mol
Entropy at 298.15 K (vibrations below 60 cm^-1 counted as 60): 403.5 J/(mol K)
Rotational constants (GHz): 3.343, 0.870, 0.744

**CS[C@@H]1CCC(=O)[C@@H](Cl)C1, C7H11ClOS**

Harmonic vibrations (cm^-1): 51, 71, 96, 143, 165, 195, 214, 280, 293, 350, 419, 433, 496, 545, 694, 713, 743, 775, 806, 889, 905, 952, 973, 977, 1004, 1035, 1081, 1123, 1151, 1182, 1231, 1260, 1274, 1283, 1300, 1338, 1360, 1366, 1383, 1386, 1475, 1476, 1478, 1492, 1505, 1781, 3031, 3033, 3046, 3052, 3054, 3100, 3102, 3130, 3133, 3134, 3146
Zero-point energy: 107.4 kcal/mol
Entropy at 298.15 K (vibrations below 60 cm^-1 counted as 60): 433.3 J/(mol K)
Rotational constants (GHz): 1.550, 0.641, 0.519

**C1CNCC[C@@H]2CC[C@@H]2C1, C9H17N**

Harmonic vibrations (cm^-1): 113, 145, 205, 225, 254, 275, 353, 365, 395, 471, 494, 525, 652, 720, 765, 776, 824, 861, 877, 902, 924, 944, 965, 987, 1003, 1022, 1048, 1059, 1093, 1118, 1162, 1165, 1193, 1204, 1213, 1243, 1258, 1260, 1272, 1279, 1293, 1302, 1316, 1346, 1362, 1384, 1400, 1407, 1412, 1420, 1478, 1478, 1484, 1489, 1500, 1505, 1508, 1512, 2938, 2996, 3009, 3016, 3028, 3035, 3045, 3050, 3053, 3054, 3056, 3065, 3072, 3079, 3102, 3118, 3561
Zero-point energy: 157.9 kcal/mol
Entropy at 298.15 K (vibrations below 60 cm^-1 counted as 60): 384.9 J/(mol K)
Rotational constants (GHz): 2.013, 1.189, 0.854